**Geometry of O/N=C\c1ccc(/C=N\O)c(S)c1, C8H8N2O2S, computed (gas phase, Å, at the energy minimum)**

Rotational constants (GHz): 1.214, 0.418, 0.317

21
O/N=C\c1ccc(/C=N\O)c(S)c1 C8H8N2O2S
H 1.17 -1.42 -4.38
H 2.13 -0.09 2.91
C -1.01 -0.92 -2.42
C -0.41 -0.51 -1.14
N 0.83 1.13 3.73
C 0.76 -1.10 -0.65
C 1.19 0.42 2.72
H 1.27 -1.83 -1.25
C -1.05 0.46 -0.35
S -2.53 1.28 -0.86
H -2.19 1.47 -2.14
H -0.49 2.25 4.37
O 0.93 -1.19 -3.48
C 1.24 -0.78 0.61
C 0.58 0.16 1.41
O -0.38 1.79 3.53
H -2.10 -0.95 -2.46
N -0.46 -1.26 -3.52
H -1.07 1.54 1.49
H 2.14 -1.26 0.97
C -0.56 0.79 0.91